Enthalpies of isomers, computed (gas phase, 298.15 K):

C11H18F3N (±1 kJ/mol)

isomer: enthalpy above the lowest of these (kJ/mol)
FC(F)(F)[C@@H]1CCC[C@H]2CCCC[C@H]2N1: 16
FC(F)(F)[C@@H]1CCC[C@@H]2CCCC[C@@H]2N1: 12
FC(F)(F)[C@@H]1CCC[C@H]2CCCC[C@@H]2N1: 5
FC(F)(F)[C@@H]1CCC[C@@H]2CCCC[C@H]2N1: 0

C10H14F3N3O2 (±3 kJ/mol)

Cc1cc(N(C)C)c(O[C@@H](C)OC(F)(F)F)nn1: 119
Cc1ncn([C@@H](CC(F)(F)F)C2OCCCO2)n1: 48
OCc1nc(NC2(OC(F)(F)F)CCCC2)c[nH]1: 0

C16H21FN2O3 (±1.3 kJ/mol)

O=C(O)c1ccc(F)cc1C[C@@]12CNCN[C@H]1CCCCO2: 5
O=C(O)c1ccc(F)cc1C[C@@]12CNCN[C@@H]1CCCCO2: 0

C5H8OS (±1.4 kJ/mol)

OCC(=S)C1CC1: 84
C=C(C)C(=S)CO: 37
O=C(CS)C1CC1: 25
C=CCC(=O)CS: 13
C=CC(=O)CSC: 12
CC(=O)CCC=S: 0

C9H13NO2 (±0.9 kJ/mol)

C=CC[C@@H]1CCC=C[C@@H]1[N+](=O)[O-]: 2
C=CC[C@@H]1CCC=C[C@H]1[N+](=O)[O-]: 0

C5H8ClNO4S (±0.9 kJ/mol)

CS(=O)(=O)CC(=O)O/N=C\CCl: 1
CS(=O)(=O)CC(=O)O/N=C/CCl: 0

C16H22N4O3S (±1.4 kJ/mol)

COC(=O)[C@@H](C[C@@]12C[C@@H]1C[C@@H]1CCCC[C@@H]1N2)C(=O)c1nnns1: 16
COC(=O)[C@@H](C[C@@]12C[C@@H]1C[C@H]1CCCC[C@@H]1N2)C(=O)c1nnns1: 0

C10H11NO2 (±1 kJ/mol)

CC(=O)O/C=N\Cc1ccccc1: 0
CC(=O)O/C=N/Cc1ccccc1: 0